Distorted molecules, calculated positions (Å), displacements from the relaxed shape (Å), forces (eV/Å, ±0.009) and work on the way back, half of force times distance (eV). Atoms in the order of the SMILES, hydrogens last

C=CC[C@H]1C=CCC[C@H]1N(C)C

atom x y z dx dy dz Fx Fy Fz work
C1 0.178 -1.356 -3.807 -0.051 0.036 -0.086 2.403 -1.183 3.454 0.231
C2 0.072 -0.375 -3.031 0.114 -0.035 -0.081 -4.494 7.720 3.860 0.548
C3 0.464 -0.164 -1.493 -0.024 -0.027 0.073 2.065 -1.338 -2.272 0.090
C4 -0.633 -0.158 -0.427 0.007 -0.096 0.092 -1.695 3.907 -3.788 0.368
C5 -1.386 -1.438 -0.457 0.001 -0.072 -0.004 0.801 5.718 -3.226 0.199
C6 -1.359 -2.163 0.539 -0.047 0.055 -0.032 0.167 -7.621 4.851 0.291
C7 -0.430 -1.977 1.715 0.029 -0.009 -0.060 -2.861 2.772 1.692 0.105
C8 0.628 -0.845 1.501 0.086 -0.005 -0.043 -2.778 0.701 2.074 0.166
C9 -0.059 0.359 0.905 0.082 0.008 0.028 -2.911 -2.069 -0.476 0.134
N10 0.724 1.509 0.828 0.002 -0.026 0.017 -0.069 3.263 -0.608 0.048
C11 -0.180 2.666 0.241 -0.190 0.006 0.016 9.301 -1.285 -2.832 0.910
C12 1.103 1.884 2.178 -0.106 -0.050 0.056 7.761 3.404 -6.590 0.681
H13 -0.070 -1.605 -4.684 0.110 -0.121 0.033 -2.499 -0.698 -6.680 0.205
H14 0.799 -2.044 -3.409 -0.075 0.143 -0.038 1.985 -2.883 1.287 0.305
H15 -0.670 0.561 -3.357 0.028 0.123 -0.024 1.890 -2.161 0.618 0.114
H16 0.973 0.849 -1.470 -0.094 0.063 0.050 -0.023 -1.524 0.146 0.043
H17 1.165 -1.078 -1.300 -0.002 -0.125 0.015 -0.641 1.878 -0.001 0.117
H18 -1.410 0.730 -0.962 -0.056 0.037 -0.098 1.678 -2.335 1.811 0.179
H19 -1.979 -1.577 -1.293 0.023 0.038 0.015 -0.951 -0.518 -1.478 0.032
H20 -1.890 -3.183 0.391 0.000 -0.050 -0.151 0.708 1.620 0.962 0.113
H21 -1.227 -1.782 2.664 -0.128 -0.058 0.035 2.255 0.132 -2.139 0.186
H22 0.038 -2.821 2.071 -0.032 0.062 0.021 1.000 -2.237 0.185 0.083
H23 1.453 -1.110 0.941 0.092 0.074 0.032 1.589 -0.902 -1.297 -0.019
H24 0.968 -0.445 2.436 -0.007 0.113 -0.066 0.427 -0.701 0.818 0.068
H25 -0.938 0.620 1.550 0.101 0.025 0.071 0.069 -0.623 -0.124 0.009
H26 -0.898 2.848 0.844 0.024 -0.042 0.080 -5.742 0.806 3.332 -0.047
H27 0.501 3.587 0.259 -0.148 0.047 0.002 -0.856 -1.207 -0.022 -0.035
H28 -0.196 2.351 -0.788 0.041 -0.118 0.029 -1.411 0.459 -0.203 0.059
H29 1.768 2.928 2.134 0.024 0.051 0.109 -1.999 -2.162 -0.140 0.087
H30 0.417 2.024 2.790 0.024 -0.052 -0.058 -6.485 0.957 5.644 0.266
H31 1.883 1.296 2.493 -0.022 0.094 -0.029 1.313 -1.891 1.140 0.120

Sum of the work: 5.654 eV. Energy above the relaxed shape: 5.740 eV

C#C[C@H](O)/C=C/C(=C)C

atom x y z dx dy dz Fx Fy Fz work
C1 1.244 2.287 2.393 0.106 0.017 -0.098 -0.277 0.363 0.193 0.021
C2 0.229 1.671 2.127 0.068 0.010 -0.009 -1.535 -0.919 -0.310 0.055
C3 -1.021 0.782 1.569 0.003 -0.113 -0.161 -4.984 12.355 18.857 2.224
O4 -1.525 -0.116 2.870 -0.063 -0.142 0.099 4.979 -1.246 -1.805 0.158
C5 -0.634 0.205 0.600 0.195 0.079 0.149 -7.990 -10.832 -12.172 2.114
C6 0.250 -0.088 -0.187 -0.046 -0.186 0.085 8.608 -0.194 -5.395 0.409
C7 0.410 -0.881 -1.518 -0.068 -0.211 -0.017 3.060 5.036 -0.154 0.634
C8 1.637 -0.368 -2.209 -0.017 0.248 -0.066 -13.088 -10.984 -2.942 1.154
C9 -0.862 -1.597 -2.098 -0.201 -0.094 -0.090 5.311 0.995 -0.698 0.549
H10 2.011 2.979 2.715 0.021 0.162 -0.096 -0.358 -0.594 -0.247 0.040
H11 -2.049 1.604 1.671 -0.196 0.011 0.071 3.082 -2.566 -1.025 0.353
H12 -0.587 -0.709 3.054 0.163 -0.112 0.114 -3.923 2.371 -0.662 0.490
H13 -1.641 -0.353 0.083 0.058 0.092 -0.071 1.456 0.843 1.511 -0.027
H14 1.084 0.568 0.136 -0.062 -0.116 0.075 1.036 -0.864 -0.969 0.018
H15 1.907 -1.083 -2.966 0.081 0.091 0.086 0.063 0.459 -1.013 0.020
H16 2.297 0.124 -1.886 -0.169 0.135 -0.123 8.776 7.199 5.262 0.579
H17 -1.534 -0.824 -2.240 0.000 0.060 -0.023 -1.694 1.058 -0.399 -0.036
H18 -0.981 -2.149 -1.245 -0.021 0.097 0.023 -1.733 -2.354 1.429 0.080
H19 -0.504 -2.092 -3.015 -0.122 -0.070 -0.093 -0.791 -0.128 0.538 -0.028

Sum of the work: 8.806 eV. Energy above the relaxed shape: 8.727 eV

C=C(C)C[C@H](OC(C)=O)C(F)F

atom x y z dx dy dz Fx Fy Fz work
C1 0.244 1.994 -0.310 -0.060 -0.108 0.055 6.608 5.200 -4.484 0.602
C2 0.800 1.237 -1.246 0.020 0.044 -0.030 -0.727 -2.356 0.388 0.065
C3 1.970 1.560 -2.153 0.110 0.036 0.048 -3.100 -3.328 -2.708 0.295
C4 0.309 -0.189 -1.392 0.017 0.040 -0.094 -0.044 -1.342 3.042 0.170
C5 -0.730 -0.687 -0.292 0.018 -0.067 -0.016 2.551 5.756 1.320 0.180
O6 -0.012 -0.747 1.081 0.087 -0.038 0.082 -2.821 -0.360 -4.059 0.282
C7 -0.929 -0.536 2.018 -0.053 -0.051 -0.064 0.021 2.527 3.078 0.163
C8 -0.131 -0.589 3.250 -0.073 -0.077 -0.085 2.638 1.674 2.253 0.256
O9 -2.065 -0.048 2.051 -0.005 0.229 0.035 1.697 -1.634 -1.755 0.222
C10 -1.371 -1.910 -0.484 0.009 0.055 0.090 -0.947 -4.746 -3.407 0.288
F11 -0.477 -2.982 -0.778 -0.049 -0.067 -0.032 -0.931 1.497 0.677 0.038
F12 -2.080 -1.758 -1.718 -0.003 0.118 0.018 0.359 -0.344 1.950 0.003
H13 0.770 3.074 -0.328 0.081 -0.039 0.044 -1.430 -2.163 0.456 0.006
H14 -0.429 1.896 0.372 0.045 0.012 0.018 -4.174 -1.263 3.706 0.068
H15 2.124 2.570 -2.039 -0.054 0.010 0.070 1.111 2.172 -0.250 0.028
H16 1.509 1.264 -3.343 -0.005 -0.093 -0.119 1.653 1.127 3.292 0.252
H17 2.809 0.862 -1.974 0.080 -0.018 0.077 -0.331 0.722 -0.074 0.023
H18 -0.201 -0.366 -2.291 -0.072 0.031 0.002 -0.233 -0.276 -1.577 -0.003
H19 1.155 -0.882 -1.230 0.013 0.026 -0.020 -0.210 0.227 -0.709 -0.009
H20 -1.553 0.106 -0.179 0.005 0.000 0.043 1.133 -1.195 -0.079 -0.001
H21 0.549 0.359 3.368 -0.063 0.014 0.031 -1.134 -1.338 -1.053 -0.010
H22 0.624 -1.373 3.348 0.068 0.037 -0.014 -0.533 -0.212 -0.234 0.020
H23 -0.664 -0.440 4.155 0.050 0.030 -0.041 -1.022 -0.618 0.626 0.048
H24 -2.011 -2.281 0.321 0.045 0.012 0.108 -0.133 0.269 -0.397 0.023

Sum of the work: 3.012 eV. Energy above the relaxed shape: 3.125 eV

C=C(C)[C@H]1C[C@@H]1/C=C\C#N

atom x y z dx dy dz Fx Fy Fz work
C1 1.436 0.930 2.151 -0.014 0.014 -0.040 1.758 -0.532 2.034 0.057
C2 0.437 1.001 1.306 -0.017 -0.035 -0.007 -1.278 1.039 0.642 0.010
C3 -0.964 1.421 1.761 -0.028 -0.010 0.046 0.555 -0.816 -2.542 0.062
C4 0.612 0.785 -0.115 -0.023 0.007 0.025 0.324 -0.534 -2.098 0.032
C5 1.668 -0.130 -0.671 -0.019 0.001 -0.001 1.161 -0.034 -0.159 0.011
C6 0.270 -0.624 -0.670 0.026 -0.032 0.009 -0.668 1.326 -0.881 0.034
C7 -0.450 -0.644 -1.941 0.019 0.024 0.010 -1.270 -2.332 0.653 0.037
C8 -1.415 -1.556 -2.258 0.026 -0.012 -0.011 0.264 0.635 0.220 0.002
C9 -1.891 -2.540 -1.338 -0.003 -0.016 -0.030 0.422 0.244 0.138 0.005
N10 -2.222 -3.311 -0.541 0.031 0.004 0.002 -0.158 -0.176 0.055 0.003
H11 1.297 1.101 3.236 0.011 0.006 -0.009 -0.075 -0.061 -0.776 -0.003
H12 2.459 0.609 1.894 0.009 -0.035 0.012 -0.687 0.336 -0.148 0.010
H13 -1.642 0.614 1.406 0.005 -0.032 -0.045 0.086 0.556 0.621 0.023
H14 -1.231 2.316 1.193 0.016 -0.018 0.006 -0.132 -0.011 0.106 0.001
H15 -1.031 1.635 2.790 -0.029 0.018 0.005 -0.094 -0.054 1.163 -0.004
H16 0.353 1.602 -0.810 0.006 0.001 -0.027 -0.103 -0.384 0.607 0.009
H17 2.151 0.074 -1.655 0.016 -0.037 -0.033 -0.606 0.012 0.940 0.021
H18 2.338 -0.624 0.029 -0.002 0.000 -0.005 -0.123 0.184 -0.111 0.000
H19 -0.059 -1.316 0.060 -0.033 0.011 -0.008 -0.025 -0.669 0.581 0.006
H20 -0.196 0.026 -2.700 -0.009 -0.023 0.013 0.507 1.127 -0.916 0.021
H21 -1.932 -1.543 -3.204 -0.005 -0.006 0.007 0.143 0.141 -0.126 0.001

Sum of the work: 0.334 eV. Energy above the relaxed shape: 0.332 eV

CC/C(CCl)=N/C

atom x y z dx dy dz Fx Fy Fz work
C1 0.986 -1.938 0.945 0.000 0.000 0.000 -0.036 0.027 -0.020 0.000
C2 1.245 -0.792 -0.015 0.000 0.000 0.000 0.023 0.151 -0.212 0.000
C3 0.116 0.196 -0.119 0.000 0.000 0.000 -0.424 0.944 -0.114 0.000
C4 0.257 1.334 -1.155 -0.040 0.074 0.020 3.179 -4.684 -1.110 0.248
Cl5 -0.389 0.693 -2.731 0.000 0.000 0.000 -0.020 0.333 0.317 0.000
N6 -0.897 0.096 0.641 0.000 0.000 0.000 -0.049 -0.182 0.048 0.000
C7 -1.990 1.048 0.495 0.000 0.000 0.000 0.021 -0.002 0.081 0.000
H8 0.798 -1.567 1.948 0.000 0.000 0.000 -0.003 0.001 0.012 0.000
H9 0.109 -2.504 0.638 0.000 0.000 0.000 -0.004 -0.001 0.006 0.000
H10 1.843 -2.609 0.971 0.000 0.000 0.000 0.007 0.008 -0.011 0.000
H11 1.444 -1.167 -1.024 0.000 0.000 0.000 0.010 -0.008 0.011 0.000
H12 2.146 -0.242 0.276 0.000 0.000 0.000 0.010 0.004 0.004 0.000
H13 -0.209 2.186 -0.925 0.000 0.000 0.000 -1.746 3.102 0.802 0.000
H14 1.349 1.455 -1.356 0.000 0.000 0.000 -0.972 0.312 0.215 0.000
H15 -2.874 0.634 0.971 0.000 0.000 0.000 0.014 0.010 -0.011 0.000
H16 -2.229 1.270 -0.546 0.000 0.000 0.000 -0.001 -0.012 -0.025 0.000
H17 -1.746 1.982 1.005 0.000 0.000 0.000 -0.010 -0.005 0.006 0.000

Sum of the work: 0.248 eV. Energy above the relaxed shape: 0.233 eV